Acidities, calculated (gas phase, 298.15 K, from a machine-learned potential, ±0.02 eV)

N#CN1CC(C(F)(F)F)CC1=O

ion formed,atom,deprotonation enthalpy (eV)
N#CN1CC(C(F)(F)F)[CH-]C1=O,C,14.908

N#CN1CC(C(N)=O)CC1=O

ion formed,atom,deprotonation enthalpy (eV)
N#CN1CC(C([NH-])=O)CC1=O,N,14.735
N#CN1CC(C(N)=O)[CH-]C1=O,C,14.886
N#CN1C[C-](C(N)=O)CC1=O,C,15.253

N#CN1CC(C2CC2)CC1=O

ion formed,atom,deprotonation enthalpy (eV)
N#CN1CC(C2CC2)[CH-]C1=O,C,15.304